Calculated electron affinities of radicals (gas phase, 298.15 K, from a machine-learned potential, ±0.5 kcal/mol):

| radical | anion | electron affinity (kcal/mol) |
| --- | --- | --- |
| CCc1cscc1C[NH] | CCc1cscc1C[NH-] | 26.0 |
| CC(C)c1cscc1[NH] | CC(C)c1cscc1[NH-] | 33.6 |
| CC(=O)c1cscc1[NH] | CC(=O)c1cscc1[NH-] | 42.8 |
| [CH2]C(=O)c1ccsc1 | [CH2-]C(=O)c1ccsc1 | 48.1 |
| [CH2]C(=O)c1cscc1F | [CH2-]C(=O)c1cscc1F | 50.4 |
| [CH2]C(=O)c1cscc1N | [CH2-]C(=O)c1cscc1N | 51.4 |
| CCc1cscc1C[O] | CCc1cscc1C[O-] | 51.6 |
| CC(C)c1cscc1[S] | CC(C)c1cscc1[S-] | 53.6 |